## Geometry, calculated (gas phase, Å, at the energy minimum)

27
C10H11F3O2S
H -2.82 1.02 1.34
H 1.90 1.77 3.56
H -1.42 1.36 2.36
H -1.02 3.13 1.02
C -1.58 -0.44 -0.35
C 2.65 0.06 -0.69
C -0.96 0.53 0.43
S 1.21 1.97 1.32
H -1.46 -3.28 -1.52
C 1.16 -0.10 -0.54
F 3.30 -0.13 0.46
H 2.19 0.25 2.69
H 0.54 0.67 3.25
C 0.43 0.70 0.35
H 1.09 -1.68 -1.99
H -2.65 -0.56 -0.28
C -1.54 -2.32 -2.03
F 2.98 1.27 -1.15
C 0.52 -1.07 -1.31
O -0.95 -2.51 -3.30
C 1.48 1.06 2.86
F 3.16 -0.82 -1.56
C -0.85 -1.25 -1.21
C -1.80 1.40 1.33
H -2.60 -2.08 -2.11
H -1.06 -1.71 -3.81
O -1.89 2.74 0.88

Structure: CSc1c(CO)cc(CO)cc1C(F)(F)F